Computed reaction thermochemistry (gas phase, 298.15 K, ±0.6 kcal/mol)

| reaction | type | heat of reaction (kcal/mol) |
| --- | --- | --- |
| CC(C)c1nc(O)co1 + chlorine, ClCl = CC(C)(Cl)c1nc(O)co1 + hydrogen chloride, Cl | chlorination of a saturated carbon | -29.9 |
| CC(C)c1nc(O)co1 + nitric acid, O[N+](=O)[O-] = CC(C)c1nc(O)c([N+](=O)[O-])o1 + water, O | nitration of the aromatic ring with nitric acid | -28.4 |
| CC(C)c1nc(O)co1 + methane, C = propane, CCC + Cc1nc(O)co1 | exchange of groups with methane | 3.6 |
| CC(C)c1nc(O)co1 + chlorine, ClCl = CC(CCl)c1nc(O)co1 + hydrogen chloride, Cl | chlorination of a saturated carbon | -28.0 |
| CC(C)c1nc(O)co1 + chlorine, ClCl = CC(C)c1nc(O)c(Cl)o1 + hydrogen chloride, Cl | chlorination of the aromatic ring | -24.7 |